Calculated positions (Å), relaxed molecules. Atoms in the order of the SMILES, hydrogens last

Positions:
C1 -1.91 -1.21 -0.79
C2 -1.11 -0.13 -0.64
C3 -0.32 0.53 -1.69
C4 -0.57 0.29 -3.05
C5 0.18 0.91 -4.03
C6 1.21 1.79 -3.68
C7 1.46 2.04 -2.34
C8 0.70 1.42 -1.35
C9 -1.07 0.31 0.81
C10 0.20 -0.09 1.52
C11 0.91 -1.25 1.18
C12 2.05 -1.62 1.88
C13 2.50 -0.84 2.95
C14 1.80 0.31 3.30
C15 0.66 0.68 2.59
C16 -2.32 -0.40 1.40
C17 -2.54 -1.63 0.51
H18 -2.04 -1.75 -1.71
H19 -1.38 -0.37 -3.33
H20 -0.03 0.72 -5.07
H21 1.80 2.27 -4.45
H22 2.25 2.73 -2.06
H23 0.92 1.62 -0.31
H24 -1.17 1.39 0.89
H25 0.57 -1.85 0.34
H26 2.59 -2.51 1.60
H27 3.39 -1.13 3.49
H28 2.15 0.93 4.12
H29 0.13 1.58 2.86
H30 -2.19 -0.64 2.45
H31 -3.17 0.27 1.31
H32 -3.59 -1.88 0.40
H33 -2.04 -2.51 0.91

Bonds of each atom but hydrogen, with their lengths:
C1: C2 1.35, C17 1.50, H18 1.07
C2: C1 1.35, C3 1.47, C9 1.52
C3: C2 1.47, C4 1.40, C8 1.40
C4: C3 1.40, C5 1.38, H19 1.08
C5: C4 1.38, C6 1.40, H20 1.08
C6: C5 1.40, C7 1.39, H21 1.08
C7: C6 1.39, C8 1.39, H22 1.09
C8: C3 1.40, C7 1.39, H23 1.08
C9: C2 1.52, C10 1.51, C16 1.55, H24 1.09
C10: C9 1.51, C11 1.40, C15 1.40
C11: C10 1.40, C12 1.39, H25 1.09
C12: C11 1.39, C13 1.40, H26 1.08
C13: C12 1.40, C14 1.39, H27 1.08
C14: C13 1.39, C15 1.39, H28 1.09
C15: C10 1.40, C14 1.39, H29 1.08
C16: C9 1.55, C17 1.53, H30 1.08, H31 1.09
C17: C1 1.50, C16 1.53, H32 1.08, H33 1.09

Double bond: C1=C2
Aromatic bonds: C3:C4, C3:C8, C4:C5, C5:C6, C6:C7, C7:C8, C10:C11, C10:C15, C11:C12, C12:C13, C13:C14, C14:C15

C9 [C@H]: H24, C10, C16 anticlockwise seen from C2

SMILES: C1=C(c2ccccc2)[C@H](c2ccccc2)CC1

---

Positions:
C1 1.44 3.11 -0.58
O2 0.04 3.34 -0.59
C3 -0.63 2.69 0.46
N4 -0.65 1.26 0.33
C5 0.25 0.47 0.99
O6 1.03 0.89 1.82
N7 0.22 -0.88 0.65
P8 -0.80 -1.65 -0.48
C9 0.42 -2.63 -1.41
C10 -1.53 -2.97 0.54
H11 1.87 3.40 0.38
H12 1.67 2.06 -0.76
H13 1.86 3.71 -1.38
H14 -1.65 3.07 0.43
H15 -0.16 2.92 1.42
H16 -1.19 0.85 -0.41
H17 0.89 -1.40 1.20
H18 1.06 -3.22 -0.75
H19 1.05 -1.97 -2.01
H20 -0.10 -3.31 -2.08
H21 -2.21 -2.54 1.27
H22 -2.09 -3.65 -0.09
H23 -0.76 -3.54 1.07

Bonds of each atom but hydrogen, with their lengths:
C1: O2 1.42, H11 1.09, H12 1.09, H13 1.08
O2: C1 1.42, C3 1.40
C3: O2 1.40, N4 1.44, H14 1.09, H15 1.09
N4: C3 1.44, C5 1.37, H16 1.00
C5: N4 1.37, O6 1.21, N7 1.39
O6: C5 1.21
N7: C5 1.39, P8 1.71, H17 1.01
P8: N7 1.71, C9 1.82, C10 1.82
C9: P8 1.82, H18 1.09, H19 1.09, H20 1.09
C10: P8 1.82, H21 1.09, H22 1.08, H23 1.09

Double bond: C5=O6

SMILES: COCNC(=O)NP(C)C